Computed geometry and vibrations of NCS(=O)(=O)NC[N+](=O)[O-], C2H7N3O4S (isolated molecules, Å, at the energy minimum)

Vibrational wavenumbers, cm⁻¹: 37, 63, 108, 126, 188, 247, 252, 324, 345, 387, 403, 423, 507, 547, 570, 595, 684, 730, 806, 839, 884, 892, 1056, 1146, 1162, 1186, 1212, 1283, 1329, 1356, 1380, 1403, 1409, 1457, 1462, 1483, 1627, 1666, 3074, 3112, 3145, 3181, 3528, 3626, 3635
Zero-point energy: 78.4 kcal/mol
Entropy at 298.15 K (vibrations below 60 cm^-1 counted as 60): 424.1 J/(mol K)
Rotational constants (GHz): 1.950, 0.852, 0.701

17
NCS(=O)(=O)NC[N+](=O)[O-] C2H7N3O4S
S 0.066 -1.404 0.406
N 0.192 1.491 -1.627
O -0.898 -2.161 1.136
N -0.817 -0.557 -0.697
O 1.134 -2.010 -0.323
H 0.647 -0.489 -2.142
H -1.748 -0.309 -0.409
H 1.460 0.412 0.959
H -0.635 1.247 1.612
O 0.699 2.018 -2.598
O 0.006 2.012 -0.541
N -0.175 0.601 2.237
H -0.859 0.038 2.721
H -0.953 0.097 -2.662
C -0.251 0.039 -1.835
H 1.355 -0.822 2.225
C 0.776 -0.203 1.539